Proton affinities (computed, isolated molecules, 298.15 K, from a machine-learned potential, ±0.5 kcal/mol)

CCCC(=O)N(C)CC(N)=O:

| ion formed | atom | proton affinity (kcal/mol) |
| --- | --- | --- |
| CCCC(=[OH+])N(C)CC(N)=O | O | 223.2 |

CCCC(=O)N(C)CCC:

| ion formed | atom | proton affinity (kcal/mol) |
| --- | --- | --- |
| CCCC(=[OH+])N(C)CCC | O | 222.9 |

CCCC(=O)N(C)CCN:

| ion formed | atom | proton affinity (kcal/mol) |
| --- | --- | --- |
| CCCC(=O)N(C)CC[NH3+] | N | 234.8 |

CCCC(=O)N(C)CCl:

| ion formed | atom | proton affinity (kcal/mol) |
| --- | --- | --- |
| CCCC(=[OH+])N(C)CCl | O | 212.6 |

CCCC(=O)N(C)CF:

| ion formed | atom | proton affinity (kcal/mol) |
| --- | --- | --- |
| CCCC(=[OH+])N(C)CF | O | 211.7 |

CCCC(=O)N(C)CN:

| ion formed | atom | proton affinity (kcal/mol) |
| --- | --- | --- |
| CCCC(=[OH+])N(C)CN | O | 225.8 |
| CCCC(=O)N(C)C[NH3+] | N | 224.4 |